Calculated geometry (gas phase, Å, at the energy minimum)

25
C9H14O2
C 2.38 2.04 1.02
O -0.94 1.19 -1.16
H -2.11 1.85 -2.67
C 0.25 -2.31 -1.82
H -0.66 -1.83 -2.13
H 0.69 1.84 2.26
H 2.85 2.79 1.63
H -1.29 -1.63 0.20
H 1.07 0.24 -0.34
H -0.28 -0.60 2.26
H 2.89 1.73 0.12
C 0.54 -2.46 -0.52
C -0.33 -1.97 0.60
H 0.92 -2.68 -2.59
O -1.77 1.17 0.92
C 1.20 1.51 1.36
C -2.20 1.72 -1.60
C 0.33 -0.83 1.39
H -2.41 2.66 -1.11
H -3.00 1.01 -1.36
H 1.47 -2.94 -0.24
C -0.86 0.97 0.16
C 0.50 0.45 0.56
H -0.54 -2.79 1.28
H 1.31 -1.14 1.75
SMILES: C=CCC[C@H](C=C)C(=O)OC

24
C9H14O
H 1.40 0.38 -1.69
H -2.44 -1.84 -0.70
C -0.03 -0.55 -0.39
H -2.14 -2.56 -2.30
C -0.46 -1.55 -1.46
H -0.46 3.70 1.02
H -0.76 0.27 -0.37
C 0.15 2.82 1.17
C -1.94 -1.71 -1.66
O 0.36 -2.18 -2.10
C 0.90 2.32 0.18
H 2.08 -0.82 -0.62
C 1.37 0.00 -0.67
H 0.87 2.80 -0.79
H 0.15 2.37 2.15
H -1.66 -0.14 1.81
C -0.94 -0.95 1.92
H -2.34 -0.81 -2.12
H 2.80 1.39 0.09
H 0.62 -2.06 1.08
H 1.74 0.74 1.33
C 1.77 1.11 0.30
H -0.94 -1.49 2.85
C -0.09 -1.25 0.94
SMILES: C=CCC[C@H](C=C)C(C)=O